## Computed tautomers (isolated molecules, 298.15 K, ±1.6 kJ/mol)

{"tautomer_a": "C=CC(C=O)C(=O)O", "tautomer_b": "C=CC(=CO)C(=O)O", "delta_h_a_to_b_kj_per_mol": -26, "delta_g_a_to_b_kj_per_mol": -20}
{"tautomer_a": "C=CC(C=O)C(C)C", "tautomer_b": "C=CC(=CO)C(C)C", "delta_h_a_to_b_kj_per_mol": 22, "delta_g_a_to_b_kj_per_mol": 25}
{"tautomer_a": "C=CC(C=O)C(F)(F)F", "tautomer_b": "C=CC(=CO)C(F)(F)F", "delta_h_a_to_b_kj_per_mol": 10, "delta_g_a_to_b_kj_per_mol": 14}
{"tautomer_a": "C=CC(C=O)C1CCC1", "tautomer_b": "C=CC(=CO)C1CCC1", "delta_h_a_to_b_kj_per_mol": 18, "delta_g_a_to_b_kj_per_mol": 22}